Heats of reaction, computed (isolated molecules, 298.15 K, ±0.03 eV)

reaction	type	heat of reaction (eV)	ΔG (eV)
N#Cc1ccnc(Cc2ccccc2)c1 + nitric acid, O[N+](=O)[O-] → N#Cc1cc(Cc2ccccc2)nc([N+](=O)[O-])c1 + water, O	nitration of the aromatic ring with nitric acid	-1.166	-1.095
N#Cc1ccnc(F)c1 + methane, C → hydrogen cyanide, C#N + Cc1ccnc(F)c1	exchange of groups with methane	0.193	0.147
N#Cc1ccnc([N+](=O)[O-])c1 + water, O → NC(=O)c1ccnc([N+](=O)[O-])c1	addition of water to the C≡N bond	-0.898	-0.408